# Calculated geometry (gas phase, Å, at the energy minimum)

28
C10H17N
N -1.7150 -3.0773 0.8182
C 0.7471 0.9907 2.2374
H 1.7262 1.0252 -1.8256
C 1.0497 1.7944 -1.4512
H 1.5788 1.5620 2.6198
C -0.5920 -1.2616 -0.3236
C 0.7008 -0.4839 2.5228
C -0.8892 1.1609 -2.1267
H 1.6172 2.5379 -0.8957
H 0.3592 -2.5546 1.0852
H -0.2725 -0.9205 2.6900
C 0.0891 2.2744 -2.5602
H -0.0874 -3.3106 -0.4380
H -2.0470 -2.4638 1.5512
C -0.1767 1.1421 -0.7586
H -1.6180 -3.9978 1.2260
C 1.0097 -0.0018 1.1339
H -0.3103 3.2613 -2.3316
H -0.6319 1.8947 -0.1080
H -0.1968 1.5157 2.2157
C 0.0298 -0.1241 0.0125
H 1.5011 -0.9198 3.1018
H -1.9567 1.3687 -2.1471
C -0.4200 -2.5997 0.3215
H -0.6909 0.2411 -2.6766
H 0.4490 2.2638 -3.5860
H 2.0491 -0.0758 0.8359
H -1.3022 -1.2414 -1.1431
SMILES: NC/C=C(/C1CCC1)C1CC1

28
C10H17N
C 1.5181 -1.8195 1.6425
H -0.8074 2.3789 2.5789
C -0.0287 0.4292 -3.1171
H 1.3715 1.6708 -1.8245
H 1.1942 -1.3727 2.5695
C 0.8975 -1.3387 0.3654
H 0.3934 -0.0955 -3.9708
C -0.9062 -0.0167 1.4118
C -0.3229 0.4173 -0.9838
H -0.7457 -0.6179 2.3021
H 1.6435 -0.0821 -1.8100
H 2.4844 0.0666 0.9981
C -0.9561 -0.3603 -2.1691
H 1.7742 -2.8657 1.7099
H -2.0331 -0.2804 -2.3016
H 3.1219 -1.4149 0.1445
C 2.3183 -0.9595 0.7038
H -2.0715 1.6284 0.6581
C -1.9620 1.0386 1.5653
H -0.8769 1.3464 -0.8570
H -0.6772 -1.4138 -2.1359
C -0.1519 -0.2801 0.3336
C 0.8908 0.6977 -1.9069
N -1.7265 1.9658 2.6770
H -0.5072 1.3443 -3.4623
H -1.7123 1.4562 3.5516
H 0.8072 -2.0863 -0.4141
H -2.9291 0.5639 1.7410
SMILES: NC/C=C(\C1CCC1)C1CC1

21
C9H9FO2
H -0.5518 -0.2506 2.2073
C 0.6985 1.5705 -0.3497
H 0.8925 0.7528 2.1922
C -1.7977 0.9842 -1.4210
H 1.6694 1.8075 0.0672
H 1.6276 -1.5446 2.2830
C -1.3953 0.4076 -0.2207
C 0.3780 -2.3480 0.8091
C -0.1460 0.6918 0.3299
C 1.1738 -1.1932 1.3533
O -0.8040 -2.5177 0.9589
C 0.3102 0.0395 1.6086
H 0.9614 2.8391 -2.0827
F -1.3101 2.4069 -3.2251
H -2.7629 0.7722 -1.8561
H 0.5775 -3.9429 -0.1379
C 0.3164 2.1556 -1.5511
H 1.9899 -0.9742 0.6659
C -0.9300 1.8466 -2.0635
O 1.1567 -3.2227 0.1423
H -2.0541 -0.2805 0.2900
SMILES: O=C(O)CCc1ccc(F)cc1

23
C8H11NO3
H -1.6394 0.3764 0.2532
H 2.2445 -1.0121 -2.1430
H -0.8651 0.7004 -1.9715
C -3.2229 2.8100 2.3235
C 1.5627 -2.4346 -0.7158
C 1.9020 -1.0117 -1.1084
C -2.1882 2.2074 2.1842
O 2.6509 -3.2221 -0.7756
O 0.4717 -2.8292 -0.4068
H -0.0929 2.0940 2.2524
O 1.2721 0.0637 1.2272
N 0.7737 -0.1316 -0.9664
H -0.8509 -1.0747 -1.9374
H -0.9105 0.6026 2.6315
C -0.2316 -0.1791 -2.0132
H 2.7182 -0.6731 -0.4758
C 0.4949 0.2768 0.3113
C -0.8041 1.0238 0.5255
H -0.8494 1.8879 -0.1391
H 2.3662 -4.1075 -0.5161
C -0.9428 1.4717 1.9764
H 0.2723 -0.1800 -2.9778
H -4.1313 3.3410 2.4616
SMILES: C#CCCC(=O)N(C)CC(=O)O